# Conformers (computed, gas phase, atoms numbered as in the SMILES, hydrogens last, ±0.004 eV)

## CO[C@@H]1CC[C@@H]2NC[C@]3(OC)N[C@@H]3[C@@H]21

| conformer | shape | relative energy (eV) |
| --- | --- | --- |
| 1 | C1-O2-C3-C4 -148°; C8-C9-O10-C11 -82°; hydrogen bond N12-H···N7 2.27 Å | 0.000 |
| 2 | C1-O2-C3-C4 -82°; C8-C9-O10-C11 -82° | 0.017 |
| 3 | C1-O2-C3-C4 -159°; C8-C9-O10-C11 -81° | 0.019 |
| 4 | C1-O2-C3-C4 -67°; C8-C9-O10-C11 -80° | 0.074 |
| 5 | C1-O2-C3-C4 -149°; C8-C9-O10-C11 81°; hydrogen bond N12-H···N7 2.25 Å | 0.088 |

## CO[C@@H]1CC[C@@H]2NC[C@]3(OC)N[C@@H]3[C@H]21

| conformer | shape | relative energy (eV) |
| --- | --- | --- |
| 1 | C1-O2-C3-C4 -74°; C8-C9-O10-C11 -78° | 0.000 |
| 2 | C1-O2-C3-C4 -179°; C8-C9-O10-C11 -78° | 0.001 |
| 3 | C1-O2-C3-C4 -72°; C8-C9-O10-C11 -64° | 0.006 |
| 4 | C1-O2-C3-C4 -71°; C8-C9-O10-C11 79° | 0.008 |
| 5 | C1-O2-C3-C4 -180°; C8-C9-O10-C11 -64° | 0.017 |

## CO[C@@H]1CC[C@@H]2NCNC[C@@]2(C(F)(F)F)CC1

| conformer | shape | relative energy (eV) |
| --- | --- | --- |
| 1 | C1-O2-C3-C4 -159°; C10-C11-C12-F13 65°; C5 on C6 equatorial; C12 on C11 axial; C16 on C11 equatorial | 0.000 |
| 2 | C1-O2-C3-C4 -75°; C10-C11-C12-F13 -177°; C5 on C6 equatorial; C12 on C11 axial; C16 on C11 equatorial | 0.031 |
| 3 | C1-O2-C3-C4 63°; C10-C11-C12-F13 -56°; C5 on C6 equatorial; C12 on C11 axial; C16 on C11 equatorial | 0.085 |
| 4 | C1-O2-C3-C4 59°; C10-C11-C12-F13 65°; C5 on C6 equatorial; C12 on C11 axial; C16 on C11 equatorial | 0.088 |
| 5 | C1-O2-C3-C4 55°; C10-C11-C12-F13 -48°; C5 on C6 equatorial; C12 on C11 axial; C16 on C11 equatorial | 0.106 |

## CO[C@@H]1CC[C@@H]2NCNC[C@]2(C(F)(F)F)CC1

| conformer | shape | relative energy (eV) |
| --- | --- | --- |
| 1 | C1-O2-C3-C4 -167°; C10-C11-C12-F13 -50°; C5 on C6 equatorial; C12 on C11 equatorial; C16 on C11 axial; hydrogen bond N7-H···O2 2.06 Å | 0.000 |
| 2 | C1-O2-C3-C4 -80°; C10-C11-C12-F13 -49°; C5 on C6 equatorial; C12 on C11 equatorial; C16 on C11 axial; hydrogen bond N7-H···O2 2.08 Å | 0.026 |
| 3 | C1-O2-C3-C4 -171°; C10-C11-C12-F13 -63°; C5 on C6 axial; C12 on C11 axial; C16 on C11 equatorial | 0.088 |
| 4 | C1-O2-C3-C4 -166°; C10-C11-C12-F13 -61°; C5 on C6 equatorial; C12 on C11 equatorial; C16 on C11 axial | 0.120 |

## CO[C@@H]1CC[C@H]2NCNC[C@@]2(C(F)(F)F)CC1

| conformer | shape | relative energy (eV) |
| --- | --- | --- |
| 1 | C1-O2-C3-C4 -71°; C10-C11-C12-F13 -58°; C5 on C6 axial; C12 on C11 axial; C16 on C11 equatorial | 0.000 |
| 2 | C1-O2-C3-C4 -158°; C10-C11-C12-F13 62°; C5 on C6 axial; C12 on C11 axial; C16 on C11 equatorial | 0.070 |
| 3 | C1-O2-C3-C4 74°; C10-C11-C12-F13 63°; C5 on C6 axial; C12 on C11 axial; C16 on C11 equatorial | 0.072 |
| 4 | C1-O2-C3-C4 -168°; C10-C11-C12-F13 -169° | 0.082 |
| 5 | C1-O2-C3-C4 -160°; C10-C11-C12-F13 -172°; C5 on C6 axial; C12 on C11 axial; C16 on C11 equatorial | 0.142 |

## CO[C@@H]1CC[C@H]2NCNC[C@]2(C(F)(F)F)CC1

| conformer | shape | relative energy (eV) |
| --- | --- | --- |
| 1 | C1-O2-C3-C4 -164°; C10-C11-C12-F13 -177°; C5 on C6 equatorial; C12 on C11 axial; C16 on C11 equatorial | 0.000 |
| 2 | C1-O2-C3-C4 -79°; C10-C11-C12-F13 -164°; C5 on C6 equatorial; C12 on C11 axial; C16 on C11 equatorial | 0.046 |
| 3 | C1-O2-C3-C4 -165°; C10-C11-C12-F13 51°; C5 on C6 equatorial; C12 on C11 axial; C16 on C11 equatorial | 0.077 |
| 4 | C1-O2-C3-C4 -69°; C10-C11-C12-F13 176°; C5 on C6 equatorial; C12 on C11 axial; C16 on C11 equatorial | 0.087 |
| 5 | C1-O2-C3-C4 54°; C10-C11-C12-F13 177°; C5 on C6 equatorial; C12 on C11 axial; C16 on C11 equatorial | 0.113 |